Calculated conformers (isolated molecules, atoms numbered as in the SMILES, hydrogens last, from a machine-learned potential, ±0.1 kcal/mol)

**C=C[C@]1(OC)CC[C@@H]1Cl**

conformer	shape	energy above the lowest (kcal/mol)
1	C1-C2-C3-O4 130°; C2-C3-O4-C5 -67°	0.00
2	C1-C2-C3-O4 122°; C2-C3-O4-C5 -62°	2.49
3	C1-C2-C3-O4 26°; C2-C3-O4-C5 64°	3.34
4	C1-C2-C3-O4 -101°; C2-C3-O4-C5 59°	4.46
5	C1-C2-C3-O4 123°; C2-C3-O4-C5 -178°	6.46

**Nc1ccc(/C=C\C(=O)OCCC(=O)O)cc1**

conformer	shape	energy above the lowest (kcal/mol)
1	H18-N1-C2-C3 158°; C4-C5-C6-C7 -179°; C6-C7-C8-O9 -1°; C7-C8-O10-C11 179°; C8-O10-C11-C12 79°	0.00
2	H18-N1-C2-C3 158°; C4-C5-C6-C7 -148°; C6-C7-C8-O9 -166°; C7-C8-O10-C11 178°; C8-O10-C11-C12 176°	0.51
3	H18-N1-C2-C3 163°; C4-C5-C6-C7 -49°; C6-C7-C8-O9 167°; C7-C8-O10-C11 -175°; C8-O10-C11-C12 -175°	0.98
4	H18-N1-C2-C3 157°; C4-C5-C6-C7 -149°; C6-C7-C8-O9 36°; C7-C8-O10-C11 -180°; C8-O10-C11-C12 -72°	1.21

**CCc1coc(C(C)=O)n1**

conformer	shape	energy above the lowest (kcal/mol)
1	C1-C2-C3-C4 -117°; O5-C6-C7-C8 -179°	0.00
2	C1-C2-C3-C4 -117°; O5-C6-C7-C8 0°	2.34

**O=C(CCc1ccccc1)[C@H](O)c1cccs1**

conformer	shape	energy above the lowest (kcal/mol)
1	O1-C2-C3-C4 37°; C2-C3-C4-C5 66°; C3-C4-C5-C6 76°; O1-C2-C11-O12 10°; C2-C11-O12-H28 -7°; hydrogen bond O12-H···O1 1.98 Å	0.00
2	O1-C2-C3-C4 -71°; C2-C3-C4-C5 -61°; C3-C4-C5-C6 -77°; O1-C2-C11-O12 -1°; C2-C11-O12-H28 4°; hydrogen bond O12-H···O1 1.97 Å	0.66
3	O1-C2-C3-C4 -69°; C2-C3-C4-C5 -61°; C3-C4-C5-C6 -81°; O1-C2-C11-O12 0°; C2-C11-O12-H28 3°; hydrogen bond O12-H···O1 1.97 Å	0.69
4	O1-C2-C3-C4 75°; C2-C3-C4-C5 -180°; C3-C4-C5-C6 -94°; O1-C2-C11-O12 2°; C2-C11-O12-H28 0°; hydrogen bond O12-H···O1 1.96 Å	1.40
5	O1-C2-C3-C4 -12°; C2-C3-C4-C5 180°; C3-C4-C5-C6 -93°; O1-C2-C11-O12 -4°; C2-C11-O12-H28 7°; hydrogen bond O12-H···O1 1.97 Å	1.48